Computed reaction enthalpies from bond strengths (isolated molecules, 298.15 K, bond dissociation enthalpies in kcal/mol, ±0.6 kcal/mol)

O=C(O)CC1=CCCC1c1ccco1 + S → O=C(O)CS + C1=CC(c2ccco2)CC1
Broken: C-C in O=C(O)CC1=CCCC1c1ccco1 103.2, S-H in S 90.9
Formed: C-S in O=C(O)CS 68.7, C-H in C1=CC(c2ccco2)CC1 114.5
ΔH = 194.1 - 183.2 = 10.9 kcal/mol

CC(C)C1(C(=O)O)CC1 + BrBr → O=C(O)Br + CC(C)C1(Br)CC1
Broken: C-C in CC(C)C1(C(=O)O)CC1 101.0, Br-Br in BrBr 46.0
Formed: C-Br in O=C(O)Br 68.8, C-Br in CC(C)C1(Br)CC1 77.6
ΔH = 147.0 - 146.4 = 0.6 kcal/mol

COC(=O)c1ccc(OC(C)=O)s1 + O → COC(=O)O + CC(=O)Oc1cccs1
Broken: C-C in COC(=O)c1ccc(OC(C)=O)s1 114.0, O-H in O 118.6
Formed: C-O in COC(=O)O 111.9, C-H in CC(=O)Oc1cccs1 117.5
ΔH = 232.6 - 229.4 = 3.2 kcal/mol

CC(=O)CC(c1ccccc1)c1ccncc1 + OO → Oc1ccccc1 + CC(=O)CC(O)c1ccncc1
Broken: C-C in CC(=O)CC(c1ccccc1)c1ccncc1 90.3, O-O in OO 50.1
Formed: C-O in Oc1ccccc1 111.3, C-O in CC(=O)CC(O)c1ccncc1 86.3
ΔH = 140.4 - 197.6 = -57.2 kcal/mol